## Bond lengths and angles, computed (gas phase, atoms numbered as in the SMILES, hydrogens last)

### NC(=O)[C@@H]1NCC[C@@H]2[C@H]1CCC[C@H]1CCCC[C@@H]12

bond: length (Å)
N1-C2: 1.352
C2=O3: 1.218
C2-C4: 1.535
C4-N5: 1.463
N5-C6: 1.463
C6-C7: 1.524
C7-C8: 1.531
C8-C9: 1.536
C9-C10: 1.531
C10-C11: 1.527
C11-C12: 1.528
C12-C13: 1.535
C13-C14: 1.531
C14-C15: 1.528
C15-C16: 1.535
C16-C17: 1.527
C17-C18: 1.548
C9-C4: 1.534
C18-C13: 1.545
C18-C8: 1.546
N1-H19: 1.004
N1-H20: 1.002
C4-H21: 1.095
N5-H22: 1.012
C6-H23: 1.093
C6-H24: 1.090
C7-H25: 1.090
C7-H26: 1.093
C8-H27: 1.097
C9-H28: 1.093
C10-H29: 1.095
C10-H30: 1.094
C11-H31: 1.092
C11-H32: 1.092
C12-H33: 1.094
C12-H34: 1.093
C13-H35: 1.095
C14-H36: 1.094
C14-H37: 1.092
C15-H38: 1.091
C15-H39: 1.091
C16-H40: 1.089
C16-H41: 1.091
C17-H42: 1.093
C17-H43: 1.092
C18-H44: 1.097

angle: value (degrees)
N1-C2-O3: 123.5
N1-C2-C4: 114.0
O3-C2-C4: 122.5
C2-C4-N5: 110.1
C2-C4-C9: 111.6
N5-C4-C9: 115.4
C4-N5-C6: 111.9
N5-C6-C7: 114.2
C6-C7-C8: 110.9
C7-C8-C9: 110.4
C7-C8-C18: 114.8
C9-C8-C18: 114.2
C8-C9-C10: 115.0
C8-C9-C4: 110.0

### C=C[C@@H](CF)OC/C=C/C=O

bond: length (Å)
C1=C2: 1.331
C2-C3: 1.500
C3-C4: 1.511
C4-F5: 1.383
C3-O6: 1.419
O6-C7: 1.406
C7-C8: 1.487
C8=C9: 1.336
C9-C10: 1.466
C10=O11: 1.211
C1-H12: 1.080
C1-H13: 1.083
C2-H14: 1.083
C3-H15: 1.099
C4-H16: 1.089
C4-H17: 1.089
C7-H18: 1.096
C7-H19: 1.099
C8-H20: 1.086
C9-H21: 1.080
C10-H22: 1.106

angle: value (degrees)
C1-C2-C3: 123.3
C2-C3-C4: 112.1
C2-C3-O6: 111.8
C4-C3-O6: 106.6
C3-C4-F5: 110.5
C3-O6-C7: 113.0
O6-C7-C8: 110.0
C7-C8-C9: 125.3
C8-C9-C10: 119.5
C9-C10-O11: 124.4

### CSCC(O)(O)[Si](C)(C)C

bond: length (Å)
C1-S2: 1.804
S2-C3: 1.810
C3-C4: 1.525
C4-O5: 1.405
C4-O6: 1.432
C4-Si7: 1.914
Si7-C8: 1.867
Si7-C9: 1.866
Si7-C10: 1.864
C1-H11: 1.088
C1-H12: 1.088
C1-H13: 1.084
C3-H14: 1.090
C3-H15: 1.090
O5-H16: 0.971
O6-H17: 0.961
C8-H18: 1.090
C8-H19: 1.091
C8-H20: 1.091
C9-H21: 1.091
C9-H22: 1.091
C9-H23: 1.091
C10-H24: 1.091
C10-H25: 1.090
C10-H26: 1.091

angle: value (degrees)
C1-S2-C3: 101.3
S2-C3-C4: 114.3
C3-C4-O5: 111.1
C3-C4-O6: 105.7
C3-C4-Si7: 112.9
O5-C4-O6: 110.2
O5-C4-Si7: 106.7
O6-C4-Si7: 110.2
C4-Si7-C8: 106.6
C4-Si7-C9: 108.0
C4-Si7-C10: 109.5
C8-Si7-C9: 110.7
C8-Si7-C10: 110.8
C9-Si7-C10: 111.2

### C#CCOC(=O)C=C

bond: length (Å)
C1#C2: 1.203
C2-C3: 1.456
C3-O4: 1.435
O4-C5: 1.347
C5=O6: 1.205
C5-C7: 1.479
C7=C8: 1.332
C1-H9: 1.061
C3-H10: 1.089
C3-H11: 1.089
C7-H12: 1.080
C8-H13: 1.081
C8-H14: 1.079

angle: value (degrees)
C1-C2-C3: 178.5
C2-C3-O4: 108.1
C3-O4-C5: 113.7
O4-C5-O6: 123.4
O4-C5-C7: 110.6
O6-C5-C7: 126.0
C5-C7-C8: 120.1

### CC(C)c1ncc(C=O)c(/C=N/O)c1S

bond: length (Å)
C1-C2: 1.523
C2-C3: 1.532
C2-C4: 1.511
C4:N5: 1.328
N5:C6: 1.332
C6:C7: 1.385
C7-C8: 1.482
C8=O9: 1.211
C7:C10: 1.419
C10-C11: 1.466
C11=N12: 1.282
N12-O13: 1.392
C10:C14: 1.407
C14-S15: 1.757
C14:C4: 1.422
C1-H16: 1.090
C1-H17: 1.089
C1-H18: 1.087
C2-H19: 1.091
C3-H20: 1.090
C3-H21: 1.089
C3-H22: 1.090
C6-H23: 1.084
C8-H24: 1.104
C11-H25: 1.083
O13-H26: 0.961
S15-H27: 1.344

angle: value (degrees)
C1-C2-C3: 110.9
C1-C2-C4: 112.1
C3-C2-C4: 108.8
C2-C4-N5: 115.9
C2-C4-C14: 121.2
N5-C4-C14: 122.8
C4-N5-C6: 118.0
N5-C6-C7: 124.4
C6-C7-C8: 113.7
C6-C7-C10: 119.0
C8-C7-C10: 127.3
C7-C8-O9: 128.2
C7-C10-C11: 116.9
C7-C10-C14: 116.7